# Electron affinities of radicals, computed (isolated molecules, 298.15 K, ±2 kJ/mol)

radical	anion	electron affinity (kJ/mol)
[NH]C(=O)C1CC(O)OC1=O	[NH-]C(=O)C1CC(O)OC1=O	356.8
NC(=O)[C]1CC(O)OC1=O	NC(=O)[C-]1CC(O)OC1=O	274.6